Geometry and vibrations of N[C@H]1CC[C@@H](C2CCC2)C1, C9H17N (calculated, gas phase, Å, at the energy minimum):

27
N[C@H]1CC[C@@H](C2CCC2)C1 C9H17N
H -2.39 0.65 -1.44
C 0.67 -1.36 0.66
H -1.41 -1.10 0.07
H -1.84 0.54 1.70
C 0.05 -0.10 2.59
H 0.81 -0.72 -2.75
C 1.27 -0.69 1.89
C -0.91 0.73 -3.04
C -1.43 1.13 -1.65
H 2.93 0.04 0.94
H -0.81 -1.34 -2.36
H 0.32 0.65 3.34
H -0.44 1.47 1.20
H 1.40 -1.47 -0.14
H -0.20 1.47 -3.42
H -1.64 0.51 -3.82
C -0.28 0.30 -1.03
C -0.79 0.47 1.44
H -0.49 -0.90 3.10
N 2.15 0.41 1.46
C -0.53 -0.47 0.24
H 0.60 0.94 -0.90
H 0.33 -2.36 0.93
C -0.18 -0.45 -2.38
H -1.50 2.19 -1.40
H 2.53 0.89 2.26
H 1.79 -1.41 2.53

Frequencies (harmonic, cm-1): 45, 78, 137, 142, 207, 279, 314, 341, 382, 392, 430, 600, 646, 741, 754, 789, 834, 850, 887, 894, 911, 929, 937, 960, 971, 996, 1013, 1034, 1039, 1058, 1093, 1124, 1138, 1179, 1200, 1220, 1224, 1247, 1256, 1260, 1266, 1271, 1299, 1304, 1311, 1327, 1345, 1357, 1387, 1396, 1410, 1481, 1484, 1489, 1490, 1504, 1516, 1655, 2995, 3018, 3039, 3044, 3044, 3046, 3054, 3059, 3065, 3087, 3088, 3106, 3108, 3110, 3127, 3494, 3581
Zero-point energy: 157.1 kcal/mol
Entropy at 298.15 K (vibrations below 60 cm^-1 counted as 60): 407.9 J/(mol K)
Rotational constants (GHz): 2.704, 0.796, 0.737